Electron affinities of radicals (calculated, gas phase, 298.15 K, ±2 kJ/mol):

{"radical": "[C]#CC1CCC(CCO)C1", "anion": "[C-]#CC1CCC(CCO)C1", "electron_affinity_kj_per_mol": 316.6}
{"radical": "C#CC1CCC(CC[O])C1", "anion": "C#CC1CCC(CC[O-])C1", "electron_affinity_kj_per_mol": 195.2}
{"radical": "CN(C)C[N]S(=O)(=O)c1cccc(C(=O)O)c1", "anion": "CN(C)C[N-]S(=O)(=O)c1cccc(C(=O)O)c1", "electron_affinity_kj_per_mol": 336.2}
{"radical": "CN(C)CNS(=O)(=O)c1cccc(C([O])=O)c1", "anion": "CN(C)CNS(=O)(=O)c1cccc(C(=O)[O-])c1", "electron_affinity_kj_per_mol": 392.4}
{"radical": "C[CH]C(=O)SC", "anion": "C[CH-]C(=O)SC", "electron_affinity_kj_per_mol": 178.0}
{"radical": "COC(=O)[CH]C(C)N", "anion": "COC(=O)[CH-]C(C)N", "electron_affinity_kj_per_mol": 172.6}
{"radical": "COC(=O)CC(C)[NH]", "anion": "COC(=O)CC(C)[NH-]", "electron_affinity_kj_per_mol": 104.2}